## Computed electron affinities of radicals (isolated molecules, 298.15 K, ±2 kJ/mol)

radical: anion, electron affinity (kJ/mol)
O=C([CH]C1CC1)C=CCS: O=C(C=CCS)[CH-]C1CC1, 191
[CH2]C(=O)Oc1ccc(CO)cc1OC: [CH2-]C(=O)Oc1ccc(CO)cc1OC, 214
COc1cc(C[O])ccc1OC(C)=O: COc1cc(C[O-])ccc1OC(C)=O, 221
[CH2]C(=O)NC(C=C)OCC=CS(C)(=O)=O: C=CC(NC([CH2-])=O)OCC=CS(C)(=O)=O, 226
O=C(C=CC[S])CC1CC1: O=C(C=CC[S-])CC1CC1, 253
[CH2]S(=O)(=O)C=CCOC(C=C)NC(C)=O: C=CC(NC(C)=O)OCC=CS([CH2-])(=O)=O, 255
CC(=O)NC[C](C(=O)O)C(F)F: CC(=O)NC[C-](C(=O)O)C(F)F, 271
C=CC([N]C(C)=O)OCC=CS(C)(=O)=O: C=CC([N-]C(C)=O)OCC=CS(C)(=O)=O, 340
CC(=O)[N]CC(C(=O)O)C(F)F: CC(=O)[N-]CC(C(=O)O)C(F)F, 379
CC(=O)NCC(C([O])=O)C(F)F: CC(=O)NCC(C(=O)[O-])C(F)F, 424